## Acidities (calculated, isolated molecules, 298.15 K, ±0.6 kcal/mol)

### O=C1CCC(CO)CC1c1ccccc1

ion formed,atom,deprotonation enthalpy (kcal/mol)
O=C1CCC(CO)C[C-]1c1ccccc1,C,348.5
O=C1[CH-]CC(CO)CC1c1ccccc1,C,359.7
O=C1CCC(C[O-])CC1c1ccccc1,O,361.9

### O=C1CCC(Cc2ccccc2)CC1

ion formed,atom,deprotonation enthalpy (kcal/mol)
O=C1[CH-]CC(Cc2ccccc2)CC1,C,366.3

### O=C1CCC(Cc2ccccc2)CC1Br

ion formed,atom,deprotonation enthalpy (kcal/mol)
O=C1CCC(Cc2ccccc2)C[C-]1Br,C,356.1
O=C1[CH-]CC(Cc2ccccc2)CC1Br,C,357.9

### O=C1CCC(Cc2ccccc2)CC1C(F)(F)F

ion formed,atom,deprotonation enthalpy (kcal/mol)
O=C1CCC(Cc2ccccc2)C[C-]1C(F)(F)F,C,349.9
O=C1[CH-]CC(Cc2ccccc2)CC1C(F)(F)F,C,357.1

### O=C1CCC(Cc2ccccc2)CC1F

ion formed,atom,deprotonation enthalpy (kcal/mol)
O=C1[CH-]CC(Cc2ccccc2)CC1F,C,360.5
O=C1CCC(Cc2ccccc2)C[C-]1F,C,363.2

### O=C1CCC(Cc2ccccc2)CC1O

ion formed,atom,deprotonation enthalpy (kcal/mol)
O=C1[CH-]CC(Cc2ccccc2)CC1O,C,357.9
O=C1CCC(Cc2ccccc2)C[C-]1O,C,361.0
O=C1CCC(Cc2ccccc2)CC1[O-],O,371.6

### O=C1CCC(Cc2ccccc2)CC1S

ion formed,atom,deprotonation enthalpy (kcal/mol)
O=C1CCC(Cc2ccccc2)CC1[S-],S,340.3
O=C1CCC(Cc2ccccc2)C[C-]1S,C,354.1

### O=C1CCC(Cc2ccccc2)CC1[N+](=O)[O-]

ion formed,atom,deprotonation enthalpy (kcal/mol)
O=C1CCC(Cc2ccccc2)C[C-]1[N+](=O)[O-],C,337.5
O=C1[CH-]CC(Cc2ccccc2)CC1[N+](=O)[O-],C,351.7